Conformers, calculated (gas phase, atoms numbered as in the SMILES, hydrogens last, machine-learned potential, ±0.4 kJ/mol)

O=C(/C=C\[C@@H](O)[C@@H]1CO1)Oc1ccccc1

| conformer | shape | energy above the lowest (kJ/mol) |
| --- | --- | --- |
| 1 | O1-C2-C3-C4 10°; C3-C4-C5-O6 158°; C4-C5-O6-H20 164°; C4-C5-C7-C8 -85°; O1-C2-O10-C11 0°; hydrogen bond O6-H···O9 2.18 Å | 0.0 |
| 2 | O1-C2-C3-C4 10°; C3-C4-C5-O6 159°; C4-C5-O6-H20 163°; C4-C5-C7-C8 -84°; O1-C2-O10-C11 0°; hydrogen bond O6-H···O9 2.17 Å | 0.1 |
| 3 | O1-C2-C3-C4 12°; C3-C4-C5-O6 157°; C4-C5-O6-H20 162°; C4-C5-C7-C8 -84°; O1-C2-O10-C11 -2°; hydrogen bond O6-H···O9 2.16 Å | 0.1 |
| 4 | O1-C2-C3-C4 9°; C3-C4-C5-O6 159°; C4-C5-O6-H20 164°; C4-C5-C7-C8 -85°; O1-C2-O10-C11 0°; hydrogen bond O6-H···O9 2.18 Å | 0.3 |
| 5 | O1-C2-C3-C4 -10°; C3-C4-C5-O6 63°; C4-C5-O6-H20 -70°; C4-C5-C7-C8 135°; O1-C2-O10-C11 0°; hydrogen bond O6-H···O1 1.91 Å | 6.0 |

CC(=O)NN1CCOCC1

| conformer | shape | energy above the lowest (kJ/mol) |
| --- | --- | --- |
| 1 | C1-C2-N4-N5 0°; C2-N4-N5-C6 119°; N4 on N5 equatorial | 0.0 |
| 2 | C1-C2-N4-N5 -177°; C2-N4-N5-C6 61°; N4 on N5 equatorial | 2.6 |
| 3 | C1-C2-N4-N5 -172°; C2-N4-N5-C6 -154°; N4 on N5 equatorial | 8.7 |
| 4 | C1-C2-N4-N5 9°; C2-N4-N5-C6 -130°; N4 on N5 axial | 12.5 |

O=C(Cl)Cc1ccco1

| conformer | shape | energy above the lowest (kJ/mol) |
| --- | --- | --- |
| 1 | O1-C2-C4-C5 126°; C2-C4-C5-C6 117° | 0.0 |
| 2 | O1-C2-C4-C5 -117°; C2-C4-C5-C6 76° | 2.1 |